Computed electron affinities of radicals (isolated molecules, 298.15 K, machine-learned potential, ±0.02 eV):

radical,anion,electron affinity (eV)
C#CN[N]c1nc[nH]n1,C#CN[N-]c1nc[nH]n1,1.417
C#C[N]Nc1nc[nH]n1,C#C[N-]Nc1nc[nH]n1,1.459
CC[CH]C(=O)C=CCC(C)C,CC[CH-]C(=O)C=CCC(C)C,1.875
C#CCC(CC(C)(C)C)OC([CH2])=O,C#CCC(CC(C)(C)C)OC([CH2-])=O,2.000
C=CN1CCC(OC)[CH]C1=O,C=CN1CCC(OC)[CH-]C1=O,2.127
[O]CCCOC(=O)OC[SiH3],O=C(OC[SiH3])OCCC[O-],2.136
[O]CCc1cc(C2CC2)on1,[O-]CCc1cc(C2CC2)on1,2.221
[C]#CNNc1nc[nH]n1,[C-]#CNNc1nc[nH]n1,2.242
C#CNNC1=N[N]C=N1,C#CNNc1nc[n-]n1,3.081
[C]#CCC(CC(C)(C)C)OC(C)=O,[C-]#CCC(CC(C)(C)C)OC(C)=O,3.149